Calculated reaction thermochemistry (isolated molecules, 298.15 K, ±0.03 eV)

reaction: type; reaction enthalpy (eV); ΔG (eV)
C=CC(NC=CB(O)O)C(=O)OC + O (water) ⇌ C=CC(NC(O)CB(O)O)C(=O)OC: addition of water to the C=C bond; -0.392; 0.119
C=CC(NC=CB(O)O)C(=O)OC + C (methane) ⇌ C=C (ethylene) + COC(=O)C(C)NC=CB(O)O: exchange of groups with methane; 0.113; 0.078
C=CC(NC=CB(O)O)C(=O)OC + [H][H] (hydrogen) ⇌ C=CC(NCCB(O)O)C(=O)OC: hydrogenation of the C=C bond; -1.024; -0.608
C=CC(NC=CB(O)O)C(=O)OC + BrBr (bromine) ⇌ C=CC(NC(Br)C(Br)B(O)O)C(=O)OC: addition of bromine to the C=C bond; -1.043; -0.536
C=CC(NC=CB(O)O)C(=O)OC + O (water) ⇌ C=CC(NC=CB(O)O)C(=O)O + CO (methanol): hydrolysis of the C(=O)-O bond; 0.207; 0.147
C=CC(NC=CB(O)O)C(=O)OC + Br (hydrogen bromide) ⇌ C=CC(NCC(Br)B(O)O)C(=O)OC: addition of hydrogen bromide to the C=C bond; -0.371; 0.151
C=CC(NC=CB(O)O)C(=O)OC + Cl (hydrogen chloride) ⇌ COC(=O)C(CCCl)NC=CB(O)O: addition of hydrogen chloride to the C=C bond; -0.687; -0.205
C=CC(NC=CB(O)O)C(=O)OC + O (water) ⇌ C=CC(NCC(O)B(O)O)C(=O)OC: addition of water to the C=C bond; -0.001; 0.493